**Enthalpies of isomers, calculated (isolated molecules, 298.15 K)**

C4H2BrN3O2 (±0.5 kcal/mol):

isomer: relative enthalpy (kcal/mol)
O=[N+]([O-])c1cc(Br)ncn1: 0.0
O=[N+]([O-])c1ccnc(Br)n1: 1.3
O=[N+]([O-])c1ccc(Br)nn1: 24.0

C9H10OS (±0.2 kcal/mol):

O/C(=C/c1cccs1)C1CC1: 1.2
O/C(=C\c1cccs1)C1CC1: 0.0

C11H11N3O (±0.7 kcal/mol):

NC(=O)c1cc(Cc2ccccc2)[nH]n1: 0.0
CC(=O)Nc1cc(-c2ccccc2)[nH]n1: 2.7

C7H16OSi (±0.19 kcal/mol):

CCO/C=C/[Si](C)(C)C: 0.0
CCO/C=C\[Si](C)(C)C: 2.0

C7H14ClOP (±0.2 kcal/mol):

CCOC[P@@](C)[C@@H]1C[C@@H]1Cl: 1.0
CCOC[P@@](C)[C@H]1C[C@H]1Cl: 0.9
CCOC[P@@](C)[C@@H]1C[C@H]1Cl: 0.0
CCOC[P@@](C)[C@H]1C[C@@H]1Cl: 0.0

C15H23FN3O4P (±0.3 kcal/mol):

CP(C)c1cc([N+](=O)[O-])cc(CO[C@@]2(CN)CC[C@H](CN)O2)c1F: 0.0
CP(C)c1cc([N+](=O)[O-])cc(CO[C@@]2(CN)CC[C@@H](CN)O2)c1F: 2.4

C12H10F3NO (±0.7 kcal/mol):

FC(F)(F)c1ccc(/N=C/C=C/[C@@H]2CO2)cc1: 45.1
CC#CC/C(=N\O)c1ccc(C(F)(F)F)cc1: 65.6
NC(=O)C=C=CCc1ccc(C(F)(F)F)cc1: 16.9
C=C[C@@](O)(C#N)Cc1ccc(C(F)(F)F)cc1: 17.5
CC(=O)N[C@@H]1C=C1c1ccc(C(F)(F)F)cc1: 34.4
N#CCCC(=O)Cc1ccc(C(F)(F)F)cc1: 0.0
FC(F)(F)O[C@H]1C=C[C@@H](c2ccncc2)C=C1: 21.0
CC(=O)NC1=C[C@@H]1c1ccc(C(F)(F)F)cc1: 37.0
N#Cc1ccc([C@@H]2CC[C@H]2OC(F)(F)F)cc1: 14.8
C=CC[C@@](O)(C#N)c1ccc(C(F)(F)F)cc1: 17.7
CC(=O)NC=C=Cc1ccc(C(F)(F)F)cc1: 19.1
C#CC/C(Cc1ccc(C(F)(F)F)cc1)=N/O: 68.6

C6H10N2O5 (±0.6 kcal/mol):

COC(=O)CNC(=O)NCC(=O)O: 0.0
CC(=O)NCOC(=O)[C@@H](O)C(N)=O: 0.2